Calculated electron affinities of radicals (gas phase, 298.15 K, from a machine-learned potential, ±1.9 kJ/mol)

radical: anion; electron affinity (kJ/mol)
CCC=C[C](O)C=O: CCC=C[C-](O)C=O; 155.4
COC([O])C=CCN: COC([O-])C=CCN; 248.1
CN(C)C=CC([O])F: CN(C)C=CC([O-])F; 249.1
CC([O])C=CC=O: CC([O-])C=CC=O; 251.2
CCC=CC([O])C=O: CCC=CC([O-])C=O; 253.7
CN(C)C([O])C=CCO: CN(C)C([O-])C=CCO; 257.4
[CH2]C(=O)C=CC(O)SC: [CH2-]C(=O)C=CC(O)SC; 269.5
CCC([O])C=C[N+](=O)[O-]: CCC([O-])C=C[N+](=O)[O-]; 276.0